# Conformers (computed, isolated molecules, atoms numbered as in the SMILES, hydrogens last, from a machine-learned potential, ±0.4 kJ/mol)

## C=C[C@@H](OC)O/C=C/[C@@H]1CO1

{"conformer": "1", "shape": "C1-C2-C3-O4 7°; C2-C3-O4-C5 -172°; C2-C3-O6-C7 -63°; C3-O6-C7-C8 -173°; C7-C8-C9-C10 72°", "energy_above_the_lowest_kj_per_mol": 0.00}
{"conformer": "2", "shape": "C1-C2-C3-O4 -131°; C2-C3-O4-C5 60°; C2-C3-O6-C7 169°; C3-O6-C7-C8 173°; C7-C8-C9-C10 72°", "energy_above_the_lowest_kj_per_mol": 1.87}
{"conformer": "3", "shape": "C1-C2-C3-O4 22°; C2-C3-O4-C5 73°; C2-C3-O6-C7 166°; C3-O6-C7-C8 9°; C7-C8-C9-C10 73°", "energy_above_the_lowest_kj_per_mol": 2.23}
{"conformer": "4", "shape": "C1-C2-C3-O4 101°; C2-C3-O4-C5 58°; C2-C3-O6-C7 165°; C3-O6-C7-C8 9°; C7-C8-C9-C10 72°", "energy_above_the_lowest_kj_per_mol": 4.20}
{"conformer": "5", "shape": "C1-C2-C3-O4 119°; C2-C3-O4-C5 -173°; C2-C3-O6-C7 85°; C3-O6-C7-C8 -7°; C7-C8-C9-C10 74°", "energy_above_the_lowest_kj_per_mol": 5.38}

## C=C[C@@H](OC)O/C=C/[C@H]1CO1

{"conformer": "1", "shape": "C1-C2-C3-O4 18°; C2-C3-O4-C5 -173°; C2-C3-O6-C7 -62°; C3-O6-C7-C8 -10°; C7-C8-C9-C10 -73°", "energy_above_the_lowest_kj_per_mol": 0.00}
{"conformer": "2", "shape": "C1-C2-C3-O4 -130°; C2-C3-O4-C5 65°; C2-C3-O6-C7 165°; C3-O6-C7-C8 9°; C7-C8-C9-C10 35°", "energy_above_the_lowest_kj_per_mol": 0.40}
{"conformer": "3", "shape": "C1-C2-C3-O4 129°; C2-C3-O4-C5 -174°; C2-C3-O6-C7 79°; C3-O6-C7-C8 -169°; C7-C8-C9-C10 -72°", "energy_above_the_lowest_kj_per_mol": 1.08}
{"conformer": "4", "shape": "C1-C2-C3-O4 118°; C2-C3-O4-C5 -174°; C2-C3-O6-C7 85°; C3-O6-C7-C8 -8°; C7-C8-C9-C10 -74°", "energy_above_the_lowest_kj_per_mol": 1.30}
{"conformer": "5", "shape": "C1-C2-C3-O4 125°; C2-C3-O4-C5 -175°; C2-C3-O6-C7 114°; C3-O6-C7-C8 -170°; C7-C8-C9-C10 -71°", "energy_above_the_lowest_kj_per_mol": 2.97}

## C=C[C@@H](OC)O/C=C/CC#N

{"conformer": "1", "shape": "C1-C2-C3-O4 5°; C2-C3-O4-C5 -173°; C2-C3-O6-C7 -63°; C3-O6-C7-C8 -180°; C7-C8-C9-C10 0°", "energy_above_the_lowest_kj_per_mol": 0.00}
{"conformer": "2", "shape": "C1-C2-C3-O4 7°; C2-C3-O4-C5 -172°; C2-C3-O6-C7 -64°; C3-O6-C7-C8 -173°; C7-C8-C9-C10 -120°", "energy_above_the_lowest_kj_per_mol": 1.12}
{"conformer": "3", "shape": "C1-C2-C3-O4 9°; C2-C3-O4-C5 -171°; C2-C3-O6-C7 -61°; C3-O6-C7-C8 173°; C7-C8-C9-C10 117°", "energy_above_the_lowest_kj_per_mol": 1.75}
{"conformer": "4", "shape": "C1-C2-C3-O4 -132°; C2-C3-O4-C5 64°; C2-C3-O6-C7 167°; C3-O6-C7-C8 9°; C7-C8-C9-C10 118°", "energy_above_the_lowest_kj_per_mol": 3.24}
{"conformer": "5", "shape": "C1-C2-C3-O4 130°; C2-C3-O4-C5 -173°; C2-C3-O6-C7 -64°; C3-O6-C7-C8 167°; C7-C8-C9-C10 1°", "energy_above_the_lowest_kj_per_mol": 3.83}

## C=C[C@@H](OC)O/C=C\CC#N

{"conformer": "1", "shape": "C1-C2-C3-O4 7°; C2-C3-O4-C5 -173°; C2-C3-O6-C7 -65°; C3-O6-C7-C8 -173°; C7-C8-C9-C10 118°", "energy_above_the_lowest_kj_per_mol": 0.00}
{"conformer": "2", "shape": "C1-C2-C3-O4 10°; C2-C3-O4-C5 -170°; C2-C3-O6-C7 -62°; C3-O6-C7-C8 168°; C7-C8-C9-C10 -122°", "energy_above_the_lowest_kj_per_mol": 1.05}
{"conformer": "3", "shape": "C1-C2-C3-O4 101°; C2-C3-O4-C5 56°; C2-C3-O6-C7 175°; C3-O6-C7-C8 166°; C7-C8-C9-C10 -108°", "energy_above_the_lowest_kj_per_mol": 6.26}
{"conformer": "4", "shape": "C1-C2-C3-O4 102°; C2-C3-O4-C5 54°; C2-C3-O6-C7 171°; C3-O6-C7-C8 -174°; C7-C8-C9-C10 125°", "energy_above_the_lowest_kj_per_mol": 7.28}
{"conformer": "5", "shape": "C1-C2-C3-O4 128°; C2-C3-O4-C5 -173°; C2-C3-O6-C7 77°; C3-O6-C7-C8 176°; C7-C8-C9-C10 -117°", "energy_above_the_lowest_kj_per_mol": 7.44}

## C=C[C@@H](OC)O/C=C/CCl

{"conformer": "1", "shape": "C1-C2-C3-O4 9°; C2-C3-O4-C5 -171°; C2-C3-O6-C7 -61°; C3-O6-C7-C8 177°; C7-C8-C9-Cl10 112°", "energy_above_the_lowest_kj_per_mol": 0.00}
{"conformer": "2", "shape": "C1-C2-C3-O4 -132°; C2-C3-O4-C5 64°; C2-C3-O6-C7 166°; C3-O6-C7-C8 10°; C7-C8-C9-Cl10 112°", "energy_above_the_lowest_kj_per_mol": 1.43}
{"conformer": "3", "shape": "C1-C2-C3-O4 99°; C2-C3-O4-C5 56°; C2-C3-O6-C7 164°; C3-O6-C7-C8 10°; C7-C8-C9-Cl10 113°", "energy_above_the_lowest_kj_per_mol": 4.91}
{"conformer": "4", "shape": "C1-C2-C3-O4 122°; C2-C3-O4-C5 -173°; C2-C3-O6-C7 85°; C3-O6-C7-C8 -4°; C7-C8-C9-Cl10 114°", "energy_above_the_lowest_kj_per_mol": 5.67}
{"conformer": "5", "shape": "C1-C2-C3-O4 -147°; C2-C3-O4-C5 -175°; C2-C3-O6-C7 -70°; C3-O6-C7-C8 -2°; C7-C8-C9-Cl10 112°", "energy_above_the_lowest_kj_per_mol": 6.91}

## C=C[C@@H](OC)O/C=C\F

{"conformer": "1", "shape": "C1-C2-C3-O4 9°; C2-C3-O4-C5 -171°; C2-C3-O6-C7 -62°; C3-O6-C7-C8 174°", "energy_above_the_lowest_kj_per_mol": 0.00}
{"conformer": "2", "shape": "C1-C2-C3-O4 -129°; C2-C3-O4-C5 59°; C2-C3-O6-C7 172°; C3-O6-C7-C8 -171°", "energy_above_the_lowest_kj_per_mol": 2.46}
{"conformer": "3", "shape": "C1-C2-C3-O4 128°; C2-C3-O4-C5 -171°; C2-C3-O6-C7 -65°; C3-O6-C7-C8 165°", "energy_above_the_lowest_kj_per_mol": 4.56}
{"conformer": "4", "shape": "C1-C2-C3-O4 27°; C2-C3-O4-C5 68°; C2-C3-O6-C7 172°; C3-O6-C7-C8 177°", "energy_above_the_lowest_kj_per_mol": 5.92}
{"conformer": "5", "shape": "C1-C2-C3-O4 127°; C2-C3-O4-C5 -175°; C2-C3-O6-C7 76°; C3-O6-C7-C8 172°", "energy_above_the_lowest_kj_per_mol": 8.00}